Tautomers, calculated (gas phase, 298.15 K, machine-learned potential, ±0.5 kcal/mol)

tautomer A: tautomer B, ΔH (A to B) (kcal/mol), ΔG (A to B) (kcal/mol)
CC#CC=C(S)OCCl: CC#CCC(=S)OCCl, -6.0, -5.7
NCC1C=C(O)N(CO)CC1: NCC1CCN(CO)C(=O)C1, -23.6, -23.7
CC(C=CO)CC(C)(C)C: CC(CC=O)CC(C)(C)C, -8.1, -8.4
C=C(O)Oc1cc(C=O)on1: CC(=O)Oc1cc(C=O)on1, -23.2, -24.1
OCCOC(O)=CF: O=C(CF)OCCO, -27.6, -28.6
S=C1NC=CC(=Cc2ccccc2)N1: Sc1nccc(Cc2ccccc2)n1, -3.2, -3.3
SC1=NC=CC(=Cc2ccccc2)N1: Sc1nccc(Cc2ccccc2)n1, -14.4, -14.1
S=c1nc(Cc2ccccc2)cc[nH]1: Sc1nccc(Cc2ccccc2)n1, -6.0, -6.1
S=c1nccc(Cc2ccccc2)[nH]1: Sc1nccc(Cc2ccccc2)n1, -6.4, -6.6